Isomers of C10H22N2O, calculated (isolated molecules, 298.15 K, machine-learned potential, ±1 kJ/mol):

isomer	ΔH relative to the lowest isomer listed (kJ/mol)
CN[C@@]1(O)CCCN[C@@H](C(C)C)C1	2
CN[C@@]1(O)CCCN[C@H](C(C)C)C1	0